## Tautomeric equilibria (computed, isolated molecules, 298.15 K, from a machine-learned potential, ±0.4 kcal/mol)

| tautomer A | tautomer B | ΔH (A to B) (kcal/mol) | ΔG (A to B) (kcal/mol) | B at equilibrium (%) |
| --- | --- | --- | --- | --- |
| C=CC(=CO)OC=N | C=CC(C=O)OC=N | -2.8 | -3.2 | >99 |
| C=C(O)CS(C)=O | CC(O)=CS(C)=O | -4.2 | -4.6 | >99 |
| CC(=O)CS(C)=O | CC(O)=CS(C)=O | 3.8 | 4.3 | <1 |
| [N-]=[N+]=NC=C(O)OCF | [N-]=[N+]=NCC(=O)OCF | -20.7 | -20.5 | >99 |
| CCCOC(O)=COC | CCCOC(=O)COC | -26.0 | -26.1 | >99 |
| CCC(O)=CCOC | CCC(=O)CCOC | -8.7 | -9.4 | >99 |
| CC=C(O)CCOC | CCC(=O)CCOC | -8.7 | -9.2 | >99 |
| CN(C)COC=CO | CN(C)COCC=O | -5.1 | -4.7 | >99 |
| [O-][N+](O)=CCBr | O=[N+]([O-])CCBr | -10.9 | -10.6 | >99 |